**Enthalpies of isomers (calculated, gas phase, 298.15 K)**

**C3H6BrNOS (±0.7 kJ/mol)**

isomer: relative enthalpy (kJ/mol)
CS/C(CBr)=N/O: 0.0
CS/C(CBr)=N\O: 5.9

**C7H11NO4S (±2 kJ/mol)**

CC(=O)O[C@@H](CC#N)CS(C)(=O)=O: 0.0
C=C[C@@H](OC(=O)CC(N)=O)[S@](C)=O: 37.6
CS(=O)(=O)[C@@H]1CCC=C[C@H]1[N+](=O)[O-]: 295.8
CS(=O)(=O)[C@@H]1C=CCC[C@H]1[N+](=O)[O-]: 296.0

**C5H8O3 (±1.5 kJ/mol)**

O=C1C[C@@H](CO)CO1: 0.0
O=C(O)[C@@H]1CC[C@@H]1O: 24.0
CC(=O)C(=O)CCO: 43.8
CCC(=O)C(=O)CO: 49.3
C=C[C@@H](O)C(=O)CO: 103.1
O=C/C=C/OCCO: 130.8
O=C=C(O)CCCO: 155.9
O=C[C@@H]1O[C@H]1CCO: 169.6
O=C[C@@H](CO)[C@@H]1CO1: 176.6
OC(O)/C=C/[C@@H]1CO1: 187.0
C=C(C)CC(=O)OO: 256.5
CC(=O)C1COOC1: 297.4

**C17H20N2O4 (±4 kJ/mol)**

CCOc1nc(COc2cccc(O)c2)c(NC)cc1C(C)=O: 0.0
CCOC1(NC(=O)c2oncc2Oc2ccccc2)CCCC1: 130.7
C#COC[C@@]1(/N=C/c2ccnc(C)c2)[C@@H](CC)O[C@@H]2OCO[C@@H]21: 307.2

**C10H16N6 (±1.1 kJ/mol)**

c1nc(/N=N/[C@@H]2CC[C@H]3CNCC[C@H]32)n[nH]1: 0.0
c1nc(/N=N/[C@@H]2CC[C@@H]3CNCC[C@@H]32)n[nH]1: 3.3
c1nc(/N=N/[C@@H]2CC[C@H]3CNCC[C@@H]32)n[nH]1: 3.8
c1nc(/N=N/[C@@H]2CC[C@@H]3CNCC[C@H]32)n[nH]1: 27.4

**C6H11NO2S (±1.9 kJ/mol)**

CC(=O)NC(=S)CCCO: 0.0
CC(=O)NCC(=S)CCO: 18.2
C[C@@H](CCC#N)S(C)(=O)=O: 48.0
C[C@@H](C#N)CCS(C)(=O)=O: 49.8
CS[C@@](O)(C#N)CCCO: 72.1
CC(=O)CCC(=N)[S@@](C)=O: 101.8
C=CCCC(=N)S(C)(=O)=O: 150.5
CS(=O)(=O)CC(=N)C1CC1: 150.8
CC#C[C@@](N)(O)C[S@@](C)=O: 230.4
C#CCC[C@@](N)(O)[S@@](C)=O: 232.2
CN(C)C#CCS(C)(=O)=O: 266.2
CC(C)(C)C(=S)C[N+](=O)[O-]: 321.4